Enthalpies of homolysis, computed (isolated molecules, 298.15 K, some bonds left out, machine-learned potential, ±0.5 kcal/mol):

CN(CCN)C(=O)CO

{"bond": "C-N", "radicals_formed": "[CH3] + NCC[N]C(=O)CO", "enthalpy_of_homolysis_kcal_per_mol": 89.5}
{"bond": "C-N", "radicals_formed": "C[N]C(=O)CO + [CH2]CN", "enthalpy_of_homolysis_kcal_per_mol": 92.8}
{"bond": "C-C", "radicals_formed": "[CH2]N(C)C(=O)CO + [CH2]N", "enthalpy_of_homolysis_kcal_per_mol": 76.2}
{"bond": "C-N", "radicals_formed": "[CH2]CN(C)C(=O)CO + [NH2]", "enthalpy_of_homolysis_kcal_per_mol": 87.4}
{"bond": "C-N", "radicals_formed": "C[N]CCN + O=[C]CO", "enthalpy_of_homolysis_kcal_per_mol": 93.9}
{"bond": "C-C", "radicals_formed": "CN([C]=O)CCN + [CH2]O", "enthalpy_of_homolysis_kcal_per_mol": 85.2}
{"bond": "C-O", "radicals_formed": "[CH2]C(=O)N(C)CCN + [OH]", "enthalpy_of_homolysis_kcal_per_mol": 94.1}
{"bond": "C-H", "radicals_formed": "[CH2]N(CCN)C(=O)CO + [H]", "enthalpy_of_homolysis_kcal_per_mol": 93.0}
{"bond": "C-H", "radicals_formed": "CN([CH]CN)C(=O)CO + [H]", "enthalpy_of_homolysis_kcal_per_mol": 94.7}
{"bond": "C-H", "radicals_formed": "CN(C[CH]N)C(=O)CO + [H]", "enthalpy_of_homolysis_kcal_per_mol": 90.7}
{"bond": "N-H", "radicals_formed": "CN(CC[NH])C(=O)CO + [H]", "enthalpy_of_homolysis_kcal_per_mol": 100.9}
{"bond": "C-H", "radicals_formed": "CN(CCN)C(=O)[CH]O + [H]", "enthalpy_of_homolysis_kcal_per_mol": 85.3}
{"bond": "O-H", "radicals_formed": "CN(CCN)C(=O)C[O] + [H]", "enthalpy_of_homolysis_kcal_per_mol": 108.9}

C[Si](C)(C)CC=O

{"bond": "C-Si", "radicals_formed": "[CH3] + C[Si](C)CC=O", "enthalpy_of_homolysis_kcal_per_mol": 92.7}
{"bond": "C-Si", "radicals_formed": "C[Si](C)C + [CH2]C=O", "enthalpy_of_homolysis_kcal_per_mol": 86.7}
{"bond": "C-C", "radicals_formed": "[CH2][Si](C)(C)C + [CH]=O", "enthalpy_of_homolysis_kcal_per_mol": 84.2}
{"bond": "C-H", "radicals_formed": "[CH2][Si](C)(C)CC=O + [H]", "enthalpy_of_homolysis_kcal_per_mol": 101.3}
{"bond": "C-H", "radicals_formed": "C[Si](C)(C)[CH]C=O + [H]", "enthalpy_of_homolysis_kcal_per_mol": 93.7}
{"bond": "C-H", "radicals_formed": "C[Si](C)(C)C[C]=O + [H]", "enthalpy_of_homolysis_kcal_per_mol": 88.4}

CSCC(O)CCN

{"bond": "C-S", "radicals_formed": "[CH3] + NCCC(O)C[S]", "enthalpy_of_homolysis_kcal_per_mol": 73.0}
{"bond": "C-S", "radicals_formed": "C[S] + [CH2]C(O)CCN", "enthalpy_of_homolysis_kcal_per_mol": 74.2}
{"bond": "C-C", "radicals_formed": "[CH2]SC + NCC[CH]O", "enthalpy_of_homolysis_kcal_per_mol": 77.7}
{"bond": "C-O", "radicals_formed": "CSC[CH]CCN + [OH]", "enthalpy_of_homolysis_kcal_per_mol": 97.7}
{"bond": "C-C", "radicals_formed": "CSC[CH]O + [CH2]CN", "enthalpy_of_homolysis_kcal_per_mol": 87.1}
{"bond": "C-C", "radicals_formed": "[CH2]C(O)CSC + [CH2]N", "enthalpy_of_homolysis_kcal_per_mol": 84.6}
{"bond": "C-N", "radicals_formed": "[CH2]CC(O)CSC + [NH2]", "enthalpy_of_homolysis_kcal_per_mol": 87.0}
{"bond": "C-H", "radicals_formed": "[CH2]SCC(O)CCN + [H]", "enthalpy_of_homolysis_kcal_per_mol": 93.2}
{"bond": "C-H", "radicals_formed": "CS[CH]C(O)CCN + [H]", "enthalpy_of_homolysis_kcal_per_mol": 94.6}
{"bond": "C-H", "radicals_formed": "CSC[C](O)CCN + [H]", "enthalpy_of_homolysis_kcal_per_mol": 91.8}
{"bond": "O-H", "radicals_formed": "CSCC([O])CCN + [H]", "enthalpy_of_homolysis_kcal_per_mol": 109.0}
{"bond": "C-H", "radicals_formed": "CSCC(O)[CH]CN + [H]", "enthalpy_of_homolysis_kcal_per_mol": 101.2}
{"bond": "C-H", "radicals_formed": "CSCC(O)C[CH]N + [H]", "enthalpy_of_homolysis_kcal_per_mol": 93.0}
{"bond": "N-H", "radicals_formed": "CSCC(O)CC[NH] + [H]", "enthalpy_of_homolysis_kcal_per_mol": 100.4}

CC(=O)CC1=CCC1

{"bond": "C-C", "radicals_formed": "[CH3] + O=[C]CC1=CCC1", "enthalpy_of_homolysis_kcal_per_mol": 84.3}
{"bond": "C-C", "radicals_formed": "C[C]=O + [CH2]C1=CCC1", "enthalpy_of_homolysis_kcal_per_mol": 68.2}
{"bond": "C-C", "radicals_formed": "[CH2]C(C)=O + [C]1=CCC1", "enthalpy_of_homolysis_kcal_per_mol": 97.7}
{"bond": "C-H", "radicals_formed": "[CH2]C(=O)CC1=CCC1 + [H]", "enthalpy_of_homolysis_kcal_per_mol": 96.2}
{"bond": "C-H", "radicals_formed": "CC(=O)[CH]C1=CCC1 + [H]", "enthalpy_of_homolysis_kcal_per_mol": 79.7}
{"bond": "C-H", "radicals_formed": "CC(=O)CC1=[C]CC1 + [H]", "enthalpy_of_homolysis_kcal_per_mol": 111.6}
{"bond": "C-H", "radicals_formed": "CC(=O)CC1=C[CH]C1 + [H]", "enthalpy_of_homolysis_kcal_per_mol": 91.2}
{"bond": "C-H", "radicals_formed": "CC(=O)CC1=CC[CH]1 + [H]", "enthalpy_of_homolysis_kcal_per_mol": 91.7}

C#CCC1C=C1N(C)C

{"bond": "C-C", "radicals_formed": "[C]#C + [CH2]C1C=C1N(C)C", "enthalpy_of_homolysis_kcal_per_mol": 122.2}
{"bond": "C-C", "radicals_formed": "C#C[CH2] + CN(C)C1=C[CH]1", "enthalpy_of_homolysis_kcal_per_mol": 74.9}
{"bond": "C-N", "radicals_formed": "C#CCC1[C]=C1 + C[N]C", "enthalpy_of_homolysis_kcal_per_mol": 96.8}
{"bond": "C-N", "radicals_formed": "C#CCC1C=C1[N]C + [CH3]", "enthalpy_of_homolysis_kcal_per_mol": 70.7}
{"bond": "C-H", "radicals_formed": "[C]#CCC1C=C1N(C)C + [H]", "enthalpy_of_homolysis_kcal_per_mol": 132.5}
{"bond": "C-H", "radicals_formed": "C#C[CH]C1C=C1N(C)C + [H]", "enthalpy_of_homolysis_kcal_per_mol": 86.3}
{"bond": "C-H", "radicals_formed": "C#CC[C]1C=C1N(C)C + [H]", "enthalpy_of_homolysis_kcal_per_mol": 94.6}
{"bond": "C-H", "radicals_formed": "C#CCC1[C]=C1N(C)C + [H]", "enthalpy_of_homolysis_kcal_per_mol": 110.4}

NC(=O)C=CCBr

{"bond": "C-N", "radicals_formed": "[NH2] + O=[C]C=CCBr", "enthalpy_of_homolysis_kcal_per_mol": 98.4}
{"bond": "C-C", "radicals_formed": "N[C]=O + [CH]=CCBr", "enthalpy_of_homolysis_kcal_per_mol": 99.5}
{"bond": "C-C", "radicals_formed": "[CH]=CC(N)=O + [CH2]Br", "enthalpy_of_homolysis_kcal_per_mol": 100.5}
{"bond": "C-Br", "radicals_formed": "[CH2]C=CC(N)=O + [Br]", "enthalpy_of_homolysis_kcal_per_mol": 53.6}
{"bond": "N-H", "radicals_formed": "[NH]C(=O)C=CCBr + [H]", "enthalpy_of_homolysis_kcal_per_mol": 111.5}
{"bond": "C-H", "radicals_formed": "NC(=O)[C]=CCBr + [H]", "enthalpy_of_homolysis_kcal_per_mol": 110.2}
{"bond": "C-H", "radicals_formed": "NC(=O)C=[C]CBr + [H]", "enthalpy_of_homolysis_kcal_per_mol": 108.8}
{"bond": "C-H", "radicals_formed": "NC(=O)C=C[CH]Br + [H]", "enthalpy_of_homolysis_kcal_per_mol": 82.9}

Nc1cccc(Br)c1

{"bond": "C-N", "radicals_formed": "[NH2] + Brc1c[c]ccc1", "enthalpy_of_homolysis_kcal_per_mol": 104.5}
{"bond": "C-Br", "radicals_formed": "Nc1c[c]ccc1 + [Br]", "enthalpy_of_homolysis_kcal_per_mol": 82.2}
{"bond": "N-H", "radicals_formed": "[NH]c1cccc(Br)c1 + [H]", "enthalpy_of_homolysis_kcal_per_mol": 91.8}
{"bond": "C-H", "radicals_formed": "Nc1[c]ccc(Br)c1 + [H]", "enthalpy_of_homolysis_kcal_per_mol": 113.8}
{"bond": "C-H", "radicals_formed": "Nc1c[c]cc(Br)c1 + [H]", "enthalpy_of_homolysis_kcal_per_mol": 112.6}
{"bond": "C-H", "radicals_formed": "Nc1cc[c]c(Br)c1 + [H]", "enthalpy_of_homolysis_kcal_per_mol": 115.1}
{"bond": "C-H", "radicals_formed": "Nc1[c]c(Br)ccc1 + [H]", "enthalpy_of_homolysis_kcal_per_mol": 114.5}

O=CC1=NOCC1

{"bond": "C-C", "radicals_formed": "[CH]=O + [C]1=NOCC1", "enthalpy_of_homolysis_kcal_per_mol": 99.5}
{"bond": "C-H", "radicals_formed": "O=[C]C1=NOCC1 + [H]", "enthalpy_of_homolysis_kcal_per_mol": 93.0}
{"bond": "C-H", "radicals_formed": "O=CC1=NO[CH]C1 + [H]", "enthalpy_of_homolysis_kcal_per_mol": 94.0}
{"bond": "C-H", "radicals_formed": "O=CC1=NOC[CH]1 + [H]", "enthalpy_of_homolysis_kcal_per_mol": 85.3}